**Calculated enthalpies of isomers (isolated molecules, 298.15 K)**

C10H12O (±0.009 eV):

isomer: ΔH relative to the lowest isomer listed (eV)
CC(=O)C[C@@H]1[C@@H]2C=CC=C[C@@H]21: 0.000
CC(=O)C[C@H]1[C@@H]2C=CC=C[C@@H]21: 0.042

C5H7NO (±0.014 eV):

CC(=O)CCC#N: 0.000
OCc1ccc[nH]1: 0.219
C/C(=C\O)CC#N: 0.594
C=CCC(=N)C=O: 1.117
CO/C=C/CC#N: 1.144
N#CC[C@@H]1CCO1: 1.199
C#CCNC(C)=O: 1.231
COC/C=C/C#N: 1.239
CC(=O)NC1=CC1: 1.859
C=C/C=C/C=N/O: 2.346
C#C/C=N\CCO: 2.433
N[C@@H]1C=C1[C@@H]1CO1: 3.660

C6H6N4OS (±0.01 eV):

C#Cn1ncc(/C(=N\O)SC)n1: 0.000
C#Cn1ncc(/C(=N/O)SC)n1: 0.079

C8H10O3 (±0.02 eV):

CC(=O)O[C@H]1C=C[C@@H](O)C=C1: 0.000
CO[C@H]1C=C[C@@H](C(=O)O)C=C1: 0.220
COC(=O)[C@@H]1[C@H]2[C@H](C(C)=O)[C@@H]12: 1.285

C7H10O2 (±0.018 eV):

C=CCCC(C=O)C=O: 0.000
CCC=C=CC(=O)OC: 0.096
O=C/C(=C/CO)C1CC1: 0.596
C#CCOCOCC=C: 2.073

C6H10O4 (±0.02 eV):

CCCOC(=O)CC(=O)O: 0.000
O=C(O)/C=C/[C@@H](O)CCO: 0.993
COC(=O)/C=C/OCCO: 1.690

C13H12FN (±0.011 eV):

Cc1ccccc1/C(F)=C/c1cc[nH]c1: 0.000
Cc1ccccc1/C(F)=C\c1cc[nH]c1: 0.068

C8H6F3N3 (±0.01 eV):

C[C@@]1(C(F)(F)F)c2[nH]ncc2[C@H]1C#N: 0.000
C[C@@]1(C(F)(F)F)c2[nH]ncc2[C@@H]1C#N: 0.104